**Calculated electron affinities of radicals (isolated molecules, 298.15 K, ±0.5 kcal/mol)**

radical,anion,electron affinity (kcal/mol)
N#C[CH]OCCCl,N#C[CH-]OCCCl,35.5
C#CCOC(=O)[CH]C=C,C#CCOC(=O)[CH-]C=C,43.8
[O]CC=CC1CO1,[O-]CC=CC1CO1,47.8
[C]#CCOC(=O)CC=C,[C-]#CCOC(=O)CC=C,77.0